Calculated forces (±0.2 kcal/mol/Å), one bond to hydrogen stretched or pressed. Atoms in the order of the SMILES, hydrogens last

| molecule | bond | relaxed length (Å) | length (Å) | force on H, away from its neighbour (kcal/mol/Å) | energy above the relaxed shape (kcal/mol) |
| --- | --- | --- | --- | --- | --- |
| C=C(/C=C\CCO)c1ccccc1 | C6–H20 | 1.095 | 1.424 | -95.6 | 21.6 |
| CC#CCO[SiH2]C(C)=O | C8–H19 | 1.091 | 1.419 | -102.6 | 22.7 |
| CC(C)COC(=S)CCF | C4–H19 | 1.091 | 1.200 | -59.8 | 3.6 |